Geometry and vibrations of CN[C@H]1C[C@@H]2CCC[C@@H]2C1, C9H17N (calculated, isolated molecules, Å, at the energy minimum):

27
CN[C@H]1C[C@@H]2CCC[C@@H]2C1 C9H17N
C 2.9367 -1.4013 -1.1308
N 1.5320 -1.0864 -1.3356
C 0.7201 -1.2660 -0.1356
C 0.9015 -0.0847 0.8154
C 0.1038 1.0630 0.1769
C -0.6584 1.9260 1.1922
C -2.0122 1.2286 1.3267
C -2.3356 0.8551 -0.1202
C -0.9946 0.3667 -0.6865
C -0.7548 -1.1402 -0.4984
H 3.4663 -1.3314 -2.0788
H 3.1005 -2.4029 -0.7107
H 3.3837 -0.6786 -0.4504
H 1.1652 -1.6867 -2.0623
H 0.9439 -2.2220 0.3606
H 1.9455 0.1736 0.9888
H 0.4674 -0.3508 1.7834
H 0.7639 1.6634 -0.4453
H -0.1246 2.0269 2.1378
H -0.8130 2.9299 0.7912
H -2.7749 1.8498 1.7941
H -1.9084 0.3244 1.9322
H -2.6664 1.7484 -0.6544
H -3.1233 0.1063 -0.2107
H -0.8858 0.6267 -1.7375
H -1.3542 -1.5121 0.3369
H -1.0245 -1.7257 -1.3792

Vibrational wavenumbers, cm⁻¹: 81, 91, 131, 212, 238, 272, 339, 365, 409, 440, 566, 582, 691, 710, 790, 818, 826, 855, 893, 918, 922, 947, 958, 970, 990, 1038, 1047, 1057, 1073, 1115, 1134, 1138, 1166, 1174, 1197, 1220, 1225, 1259, 1280, 1287, 1312, 1323, 1332, 1340, 1344, 1345, 1363, 1377, 1392, 1459, 1479, 1485, 1491, 1494, 1506, 1506, 1513, 1526, 2951, 2966, 3028, 3031, 3036, 3036, 3038, 3073, 3081, 3083, 3087, 3088, 3095, 3100, 3108, 3125, 3522
Zero-point energy: 661 kJ/mol
Entropy at 298.15 K (vibrations below 60 cm^-1 counted as 60): 395.0 J/(mol K)
Rotational constants (GHz): 2.998, 0.878, 0.780